Computed conformers (isolated molecules, atoms numbered as in the SMILES, hydrogens last, from a machine-learned potential, ±0.4 kJ/mol)

C=C[C@H]1CC[C@H](C(=O)O)C1:

conformer	shape	energy above the lowest (kJ/mol)
1	C1-C2-C3-C4 124°; C5-C6-C7-O8 -98°; C6-C7-O9-H20 -177°	0.00
2	C1-C2-C3-C4 123°; C5-C6-C7-O8 -22°; C6-C7-O9-H20 177°	0.10
3	C1-C2-C3-C4 4°; C5-C6-C7-O8 -103°; C6-C7-O9-H20 -177°	2.43
4	C1-C2-C3-C4 -122°; C5-C6-C7-O8 -105°; C6-C7-O9-H20 -177°	2.90
5	C1-C2-C3-C4 -115°; C5-C6-C7-O8 -15°; C6-C7-O9-H20 177°	3.16

C=C[C@H]1CC[C@@H](C(=O)O)C1:

conformer	shape	energy above the lowest (kJ/mol)
1	C1-C2-C3-C4 122°; C5-C6-C7-O8 91°; C6-C7-O9-H20 177°	0.00
2	C1-C2-C3-C4 121°; C5-C6-C7-O8 19°; C6-C7-O9-H20 -177°	0.09
3	C1-C2-C3-C4 -123°; C5-C6-C7-O8 15°; C6-C7-O9-H20 -177°	3.31
4	C1-C2-C3-C4 123°; C5-C6-C7-O8 19°; C6-C7-O9-H20 -177°	3.77
5	C1-C2-C3-C4 -120°; C5-C6-C7-O8 97°; C6-C7-O9-H20 177°	4.10

O=C(Cc1ccc([N+](=O)[O-])cc1)OO:

conformer	shape	energy above the lowest (kJ/mol)
1	O1-C2-C3-C4 70°; C2-C3-C4-C5 104°; C6-C7-N8-O9 -179°; O1-C2-O13-O14 -1°; C2-O13-O14-H21 0°; hydrogen bond O14-H···O1 1.85 Å	0.00
2	O1-C2-C3-C4 76°; C2-C3-C4-C5 -78°; C6-C7-N8-O9 0°; O1-C2-O13-O14 -1°; C2-O13-O14-H21 1°; hydrogen bond O14-H···O1 1.85 Å	0.14
3	O1-C2-C3-C4 3°; C2-C3-C4-C5 86°; C6-C7-N8-O9 -179°; O1-C2-O13-O14 0°; C2-O13-O14-H21 -1°; hydrogen bond O14-H···O1 1.85 Å	3.17

N#CCNCF:

conformer	shape	energy above the lowest (kJ/mol)
1	C2-C3-N4-C5 -69°; C3-N4-C5-F6 -60°	0.00
2	C2-C3-N4-C5 -174°; C3-N4-C5-F6 -60°	0.64
3	C2-C3-N4-C5 76°; C3-N4-C5-F6 -65°	2.79
4	C2-C3-N4-C5 64°; C3-N4-C5-F6 81°	10.20